## Electron affinities of radicals, computed (gas phase, 298.15 K, from a machine-learned potential, ±0.02 eV)

{"radical": "Cc1cccc2c1[N]C(Cl)=C2", "anion": "Cc1cccc2cc(Cl)[n-]c12", "electron_affinity_ev": 2.741}
{"radical": "Cc1cccc2c1[N]C(N(C)C)=C2", "anion": "Cc1cccc2cc(N(C)C)[n-]c12", "electron_affinity_ev": 2.106}
{"radical": "Cc1cccc2c1[N]C(N)=C2", "anion": "Cc1cccc2cc(N)[n-]c12", "electron_affinity_ev": 2.142}
{"radical": "[CH2]S(=O)(=O)c1cc2cccc(C)c2[nH]1", "anion": "[CH2-]S(=O)(=O)c1cc2cccc(C)c2[nH]1", "electron_affinity_ev": 2.562}
{"radical": "Cc1cccc2c1[N]C(S(C)(=O)=O)=C2", "anion": "Cc1cccc2cc(S(C)(=O)=O)[n-]c12", "electron_affinity_ev": 3.195}
{"radical": "ClC1=Cc2cccc(-c3ccccc3)c2[N]1", "anion": "Clc1cc2cccc(-c3ccccc3)c2[n-]1", "electron_affinity_ev": 2.916}
{"radical": "ClC1=Cc2cccc(Br)c2[N]1", "anion": "Clc1cc2cccc(Br)c2[n-]1", "electron_affinity_ev": 3.066}
{"radical": "Clc1cccc2c1[N]C(Br)=C2", "anion": "Clc1cccc2cc(Br)[n-]c12", "electron_affinity_ev": 3.074}
{"radical": "Clc1cccc2c1[N]C=C2", "anion": "Clc1cccc2cc[n-]c12", "electron_affinity_ev": 2.727}
{"radical": "FC(F)(F)C1=Cc2cccc(Br)c2[N]1", "anion": "FC(F)(F)c1cc2cccc(Br)c2[n-]1", "electron_affinity_ev": 3.276}